## Geometry, calculated (gas phase, Å, at the energy minimum)

22
C9H9N3O
C 0.865 1.277 -1.272
C 0.865 0.107 -2.033
H 1.889 4.313 -1.749
C -0.751 -2.373 0.251
H 1.286 0.133 -3.028
N -1.487 -1.792 2.486
N -2.025 -2.256 3.498
H 0.339 -1.955 -2.109
C -0.216 -1.098 -0.217
C 0.333 -1.054 -1.509
C 0.326 1.261 0.011
H -0.618 0.093 1.525
C 1.422 3.568 -1.115
H -1.654 -3.718 1.596
N -2.506 -2.558 4.479
H 0.410 3.887 -0.862
C -0.207 0.083 0.528
H 0.314 2.152 0.621
C -1.311 -2.706 1.424
O 1.409 2.370 -1.866
H 2.005 3.453 -0.199
H -0.685 -3.188 -0.459
SMILES: COc1ccc(/C=C\N=[N+]=[N-])cc1